Deprotonation enthalpy by substituent (calculated, gas phase, 298.15 K, ±0.5 kcal/mol):

substituent	molecule	product	deprotonation enthalpy (kcal/mol)
carbamoyl	COC(=O)CNC(=O)NCC(N)=O	COC(=O)C[N-]C(=O)NCC(N)=O	345.6
cyano	COC(=O)CNC(=O)NCC#N	COC(=O)C[N-]C(=O)NCC#N	346.1
trifluoromethyl	COC(=O)CNC(=O)NCC(F)(F)F	COC(=O)C[N-]C(=O)NCC(F)(F)F	349.4
acetyl	COC(=O)CNC(=O)NCC(C)=O	COC(=O)C[N-]C(=O)NCC(C)=O	350.5
fluoro	COC(=O)CNC(=O)NCF	COC(=O)C[N-]C(=O)NCF	350.6
acetoxy	COC(=O)CNC(=O)NCOC(C)=O	COC(=O)C[N-]C(=O)NCOC(C)=O	351.0
hydroxy	COC(=O)CNC(=O)NCO	COC(=O)C[N-]C(=O)NCO	351.4
methoxy	COCNC(=O)NCC(=O)OC	COCNC(=O)[N-]CC(=O)OC	351.8
vinyl	C=CCNC(=O)NCC(=O)OC	C=CCNC(=O)[N-]CC(=O)OC	353.6
isopropyl	COC(=O)CNC(=O)NCC(C)C	COC(=O)C[N-]C(=O)NCC(C)C	354.6
aminomethyl	COC(=O)CNC(=O)NCCN	COC(=O)C[N-]C(=O)NCCN	354.7
H	CNC(=O)NCC(=O)OC	CNC(=O)[N-]CC(=O)OC	357.1